## Geometry and vibrations, computed (gas phase, Å, at the energy minimum)

### NS(=O)(=O)c1ccc(CB(O)O)c(C(=O)c2cocn2)c1, C11H11BN2O6S

32
NS(=O)(=O)c1ccc(CB(O)O)c(C(=O)c2cocn2)c1 C11H11BN2O6S
C 2.7370 0.2681 0.2410
C 0.2466 -0.1848 0.2143
C 1.5193 -0.0870 0.9879
H 5.8060 1.0086 -0.0454
C -0.6243 -1.2778 0.3723
C 4.7636 0.7510 -0.0930
O -2.4920 1.5983 -3.5038
O 4.2321 0.5994 -1.3359
C 2.9348 0.2923 -1.1043
H -2.4658 -2.1403 -0.2897
C -0.0710 0.8506 -0.6676
O 1.5728 -0.3062 2.1859
N 3.9417 0.5660 0.8754
H 0.5965 1.6917 -0.7906
B -1.0759 -2.1642 2.7122
C -0.3630 -2.4216 1.3117
N -2.5322 3.1573 -1.5871
H 2.3102 0.1212 -1.9607
O -0.6252 -1.2515 3.6023
H -3.4670 3.2577 -1.9535
C -1.7989 -1.2943 -0.3888
C -1.2532 0.8104 -1.3881
H 0.7067 -2.5564 1.4716
O -2.2013 -2.8819 2.9908
O -0.4049 2.7849 -2.8004
H 0.1721 -0.8073 3.2758
C -2.1213 -0.2686 -1.2620
H -2.0609 4.0370 -1.4383
H -3.0237 -0.3060 -1.8552
S -1.6339 2.1254 -2.4928
H -0.7606 -3.3348 0.8708
H -2.5643 -2.6371 3.8454

Harmonic vibrations (cm^-1): 18, 34, 42, 58, 65, 68, 89, 125, 132, 166, 179, 190, 205, 248, 268, 293, 342, 350, 373, 398, 423, 446, 456, 477, 493, 518, 556, 574, 596, 616, 628, 652, 661, 684, 708, 778, 788, 806, 818, 830, 839, 858, 876, 882, 897, 923, 938, 948, 995, 1010, 1043, 1087, 1088, 1102, 1126, 1138, 1147, 1171, 1185, 1211, 1228, 1237, 1249, 1305, 1328, 1345, 1374, 1380, 1412, 1426, 1461, 1479, 1519, 1566, 1589, 1589, 1608, 1642, 1717, 3061, 3118, 3186, 3205, 3211, 3288, 3298, 3544, 3660, 3661, 3846
Zero-point energy: 605.0 kJ/mol
Entropy at 298.15 K (vibrations below 60 cm^-1 counted as 60): 600.7 J/(mol K)
Rotational constants (GHz): 0.295, 0.234, 0.144

### O=[N+]([O-])c1cncc(Br)c1, C5H3BrN2O2

13
O=[N+]([O-])c1cncc(Br)c1 C5H3BrN2O2
H -2.4004 1.6598 0.8392
O 2.5982 -1.2618 -0.4155
C -0.8690 -0.6489 -0.8667
C -0.3082 1.2055 1.0400
C -1.5823 1.0383 0.5017
Br -0.0162 2.5148 2.3555
N 1.4781 -1.4063 -0.8798
H 1.7381 0.4939 0.9838
O 1.1666 -2.2204 -1.7342
H -1.0972 -1.3827 -1.6245
N -1.8605 0.1302 -0.4328
C 0.4196 -0.5290 -0.3689
C 0.7331 0.4065 0.6022

Harmonic vibrations (cm^-1): 45, 145, 146, 188, 297, 308, 409, 435, 470, 536, 647, 696, 757, 764, 892, 926, 951, 986, 1035, 1105, 1141, 1198, 1254, 1319, 1384, 1444, 1469, 1586, 1612, 1640, 3196, 3225, 3237
Zero-point energy: 212.0 kJ/mol
Entropy at 298.15 K (vibrations below 60 cm^-1 counted as 60): 388.7 J/(mol K)
Rotational constants (GHz): 2.195, 0.485, 0.397

### C=Cc1ccc(C(=O)O)nc1, C8H7NO2

18
C=Cc1ccc(C(=O)O)nc1 C8H7NO2
C -0.0077 -0.2232 1.7084
H -0.3892 -1.7775 -1.2524
H 0.4436 2.3126 -0.2683
H 0.3320 1.3572 3.2782
C 0.0851 0.7220 -2.3755
N 0.2286 1.0323 1.3248
C -0.0740 -0.0831 -3.4295
C -0.2140 -0.9876 -0.5360
O -0.2149 -1.5449 3.6767
H -0.4198 -2.2575 1.2048
C -0.0196 -0.4643 3.1905
H 0.2740 1.7754 -2.5470
C 0.2474 1.2867 0.0179
C 0.0342 0.3191 -0.9672
C -0.2348 -1.2667 0.8187
O 0.2061 0.6329 3.9161
H -0.2624 -1.1424 -3.3272
H -0.0144 0.3090 -4.4331

Harmonic vibrations (cm^-1): 31, 96, 106, 161, 259, 272, 337, 414, 446, 475, 542, 607, 657, 661, 714, 745, 747, 818, 842, 883, 938, 952, 1005, 1017, 1044, 1051, 1130, 1158, 1230, 1268, 1312, 1324, 1338, 1394, 1435, 1469, 1523, 1616, 1640, 1683, 1834, 3157, 3164, 3174, 3199, 3225, 3252, 3617
Zero-point energy: 358.7 kJ/mol
Entropy at 298.15 K (vibrations below 60 cm^-1 counted as 60): 400.4 J/(mol K)
Rotational constants (GHz): 3.658, 0.597, 0.513

### C(=N/[C@H]1COCc2ocnc21)/[C@H]1CCCS1, C11H14N2O2S

30
C(=N/[C@H]1COCc2ocnc21)/[C@H]1CCCS1 C11H14N2O2S
H 3.0951 -0.9048 3.8982
C 1.3309 0.0403 0.9854
H 0.3383 -0.3589 1.1728
C 1.3094 1.1135 -0.0611
C 2.2836 -1.0961 0.6178
C -1.0329 1.2071 -0.3177
H -3.6270 1.3770 -2.8036
N -0.7229 -1.2399 -1.1567
H 4.1596 -0.3161 2.6114
H -1.9448 3.1705 -0.1751
H -4.6193 0.5116 -1.6143
S 1.9954 0.7476 2.5422
C 3.1459 -0.6357 2.8460
O -3.3534 1.8716 -0.8095
H 1.7893 -1.7752 -0.0745
H -1.1573 1.0776 0.7618
C -1.4919 -1.9670 -1.8941
C -2.5799 -0.1394 -1.7153
C -3.6259 0.9096 -1.8120
N 0.3177 1.6419 -0.6553
C -1.9963 2.2948 -0.8161
C 2.6928 -1.7595 1.9242
C -1.4229 -0.0400 -1.0386
O -2.6514 -1.3764 -2.2831
H 3.1663 -0.6798 0.1254
H 1.8336 -2.2704 2.3613
H -1.3282 -2.9733 -2.2350
H 3.4859 -2.4932 1.7792
H 2.2958 1.4860 -0.3369
H -1.6854 2.5766 -1.8268

Harmonic vibrations (cm^-1): 39, 46, 55, 82, 97, 139, 198, 226, 242, 246, 329, 339, 403, 421, 435, 483, 506, 526, 568, 596, 636, 673, 699, 736, 756, 796, 838, 863, 910, 915, 938, 949, 957, 987, 1000, 1027, 1035, 1052, 1065, 1085, 1110, 1115, 1130, 1146, 1161, 1193, 1227, 1230, 1258, 1270, 1283, 1295, 1304, 1310, 1321, 1334, 1351, 1370, 1381, 1404, 1411, 1436, 1488, 1490, 1499, 1507, 1508, 1543, 1694, 1707, 2999, 3017, 3028, 3036, 3049, 3066, 3094, 3100, 3106, 3113, 3124, 3128, 3133, 3285
Zero-point energy: 643.9 kJ/mol
Entropy at 298.15 K (vibrations below 60 cm^-1 counted as 60): 496.0 J/(mol K)
Rotational constants (GHz): 0.981, 0.275, 0.231

### C(=N\[C@H]1COCc2ocnc21)/[C@@H]1CCCS1, C11H14N2O2S

30
C(=N\[C@H]1COCc2ocnc21)/[C@@H]1CCCS1 C11H14N2O2S
H -4.0522 -2.8455 -1.1116
N 2.1791 -1.0164 -0.6618
O 4.2422 -0.7089 0.1537
C -4.5052 -0.7240 -1.0523
H -0.8200 0.6067 -1.2894
C 3.3584 -1.5110 -0.4997
H 3.7264 -2.4704 -0.8149
H -1.7352 -2.4128 0.0010
C -0.9143 0.3883 -0.2195
C -2.1673 -0.3033 0.1972
C -2.3334 -1.6541 -0.5020
H -4.4146 -0.6687 -2.1358
C 1.2060 1.2720 0.0826
H 4.9731 1.9507 0.6998
S -3.6298 0.6856 -0.2963
O 3.0870 2.6708 0.8367
C 1.7425 2.2909 1.0985
H -1.9726 -1.5716 -1.5304
H -2.1623 -0.4186 1.2790
C 2.2674 0.2352 -0.0577
C 4.0128 1.6302 1.0989
H 1.0214 1.7559 -0.8841
C -3.8213 -1.9690 -0.5061
H 1.1573 3.2064 1.0687
H 4.1171 1.4720 2.1784
N -0.0089 0.6782 0.6205
C 3.5095 0.4088 0.4216
H -5.5568 -0.6649 -0.7824
H 1.6555 1.8461 2.0947
H -4.1617 -2.1586 0.5127

Harmonic vibrations (cm^-1): 12, 48, 51, 71, 78, 142, 192, 215, 238, 260, 309, 326, 369, 414, 439, 462, 502, 517, 547, 573, 636, 678, 700, 736, 755, 796, 838, 865, 905, 915, 939, 952, 965, 992, 1005, 1034, 1038, 1061, 1065, 1098, 1109, 1124, 1142, 1149, 1168, 1199, 1230, 1232, 1260, 1268, 1284, 1297, 1303, 1307, 1318, 1334, 1350, 1371, 1375, 1394, 1416, 1438, 1486, 1490, 1500, 1506, 1508, 1543, 1700, 1716, 2995, 3001, 3023, 3025, 3038, 3050, 3066, 3094, 3101, 3107, 3110, 3128, 3129, 3286
Zero-point energy: 642.5 kJ/mol
Entropy at 298.15 K (vibrations below 60 cm^-1 counted as 60): 502.4 J/(mol K)
Rotational constants (GHz): 1.115, 0.216, 0.186

### C[C@H](c1ccccc1)[C@H]1CCCCO1, C13H18O

32
C[C@H](c1ccccc1)[C@H]1CCCCO1 C13H18O
H 0.6076 0.0326 3.9251
H -2.4700 -1.8644 -1.2275
H 0.6540 -0.9606 -2.2205
H 1.6687 -2.1800 2.1175
H -0.8105 -2.4547 -1.1577
C -0.8447 0.3321 -1.3785
H -1.8249 -2.5336 0.2828
H 2.0443 1.5473 2.5980
C 0.8677 -1.6863 2.6846
H 1.1090 0.4806 -4.1568
C 0.3660 0.7797 -3.4306
C 1.7548 0.5812 2.1840
C 0.1114 -0.6200 0.7266
H 2.2483 -0.6143 3.9283
H -0.1331 2.6023 -4.4537
H -0.2539 1.2263 1.7272
H 0.5132 -2.3773 3.4468
C 1.3877 -0.3972 3.2931
C -1.5870 -1.9362 -0.5936
O -0.2356 -1.4495 1.8272
C -1.2835 2.3450 -2.6581
H -1.8326 3.2685 -2.7789
H -2.2756 1.8265 -0.8271
C 0.5844 0.7404 1.2191
H 0.9328 -1.1039 0.1731
C 0.1079 -0.0329 -2.3331
C -1.1170 -0.5436 -0.1784
C -0.3305 1.9726 -3.5979
H 2.6205 0.1962 1.6367
H -1.9086 -0.0711 0.4102
C -1.5341 1.5299 -1.5580
H 0.8632 1.3645 0.3698

Harmonic vibrations (cm^-1): 42, 49, 68, 122, 192, 214, 226, 247, 275, 309, 335, 400, 412, 454, 468, 498, 545, 584, 608, 628, 712, 775, 795, 826, 855, 859, 874, 922, 929, 940, 950, 987, 1004, 1011, 1020, 1041, 1055, 1065, 1078, 1092, 1109, 1138, 1146, 1172, 1186, 1200, 1205, 1231, 1245, 1276, 1294, 1312, 1326, 1344, 1351, 1372, 1377, 1385, 1390, 1404, 1412, 1417, 1478, 1486, 1488, 1497, 1498, 1509, 1511, 1533, 1631, 1652, 2939, 2975, 3021, 3028, 3036, 3037, 3040, 3081, 3088, 3094, 3104, 3110, 3140, 3170, 3173, 3186, 3194, 3207
Zero-point energy: 745.6 kJ/mol
Entropy at 298.15 K (vibrations below 60 cm^-1 counted as 60): 464.4 J/(mol K)
Rotational constants (GHz): 1.411, 0.397, 0.357